## Calculated bonds broken and formed (isolated molecules, 298.15 K, bond dissociation enthalpies in kcal/mol, from a machine-learned potential, ±0.5 kcal/mol)

CN(C)COC(=O)C(O)O + methane, C -> trimethylamine, CN(C)C + COC(=O)C(O)O
Broken: N-C in CN(C)COC(=O)C(O)O 84.1, C-H in methane, C 104.7
Formed: N-C in trimethylamine, CN(C)C 78.8, C-H in COC(=O)C(O)O 100.1
ΔH = 188.8 - 178.9 = 9.9 kcal/mol